Calculated conformers (gas phase, atoms numbered as in the SMILES, hydrogens last, from a machine-learned potential, ±0.1 kcal/mol):

F/C=C/C=C/Cl:

| conformer | shape | energy above the lowest (kcal/mol) |
| --- | --- | --- |
| 1 | C2-C3-C4-C5 180° | 0.00 |
| 2 | C2-C3-C4-C5 -43° | 2.63 |

F/C=C/C=C/c1ccc(C(F)(F)F)cc1:

| conformer | shape | energy above the lowest (kcal/mol) |
| --- | --- | --- |
| 1 | C2-C3-C4-C5 180°; C4-C5-C6-C7 170°; C8-C9-C10-F11 -160° | 0.00 |
| 2 | C2-C3-C4-C5 -38°; C4-C5-C6-C7 163°; C8-C9-C10-F11 -159° | 2.94 |

F/C=C/C=C\c1ccc(C(F)(F)F)cc1:

| conformer | shape | energy above the lowest (kcal/mol) |
| --- | --- | --- |
| 1 | C2-C3-C4-C5 -176°; C4-C5-C6-C7 -141°; C8-C9-C10-F11 -76° | 0.00 |
| 2 | C2-C3-C4-C5 44°; C4-C5-C6-C7 -139°; C8-C9-C10-F11 -84° | 3.66 |

F/C=C\C=C/c1ccc(C(F)(F)F)cc1:

| conformer | shape | energy above the lowest (kcal/mol) |
| --- | --- | --- |
| 1 | C2-C3-C4-C5 176°; C4-C5-C6-C7 141°; C8-C9-C10-F11 16° | 0.00 |
| 2 | C2-C3-C4-C5 -43°; C4-C5-C6-C7 142°; C8-C9-C10-F11 -69° | 3.88 |

F/C=C/C=C/c1ccccc1:

| conformer | shape | energy above the lowest (kcal/mol) |
| --- | --- | --- |
| 1 | C2-C3-C4-C5 180°; C4-C5-C6-C7 -180° | 0.00 |
| 2 | C2-C3-C4-C5 39°; C4-C5-C6-C7 -163° | 2.91 |

F/C=C\C=C/c1ccccc1:

| conformer | shape | energy above the lowest (kcal/mol) |
| --- | --- | --- |
| 1 | C2-C3-C4-C5 176°; C4-C5-C6-C7 141° | 0.00 |
| 2 | C2-C3-C4-C5 44°; C4-C5-C6-C7 -148° | 4.22 |